Bonds broken and formed (computed, gas phase, 298.15 K, bond dissociation enthalpies in kJ/mol, ±1.9 kJ/mol):

BrCOCC1CC1 + N (ammonia) → NCOCC1CC1 + Br (hydrogen bromide): ΔH 9.2 kJ/mol
  broken: C-Br in BrCOCC1CC1 292.3, N-H in N (ammonia) 448.6
  formed: C-N in NCOCC1CC1 367.0, Br-H in Br (hydrogen bromide) 364.7